Computed reaction thermochemistry (isolated molecules, 298.15 K, from a machine-learned potential, ±0.5 kcal/mol):

| reaction | heat of reaction (kcal/mol) | Gibbs energy of reaction (kcal/mol) |
| --- | --- | --- |
| CC(C)C(F)CCN + chlorine, ClCl ⇌ CC(C)C(F)C(Cl)CN + hydrogen chloride, Cl | -30.5 | -29.6 |
| CC(C)C(F)CCN + chlorine, ClCl ⇌ CC(C)C(F)(Cl)CCN + hydrogen chloride, Cl | -32.2 | -30.8 |
| CC(C)F + methane, C ⇌ ethane, CC + CCF | 7.4 | 6.5 |
| CC(C)F + chlorine, ClCl ⇌ CC(C)(F)Cl + hydrogen chloride, Cl | -32.6 | -31.8 |